Relaxed molecules: computed positions (pm); atoms in no particular order

atom  x (pm)  y (pm)  z (pm)
H1    -271.0  219.1   -288.8
C2    -95.3   -174.5  -79.2
C3    197.3   100.0   343.5
C4    -85.4   -14.5   116.1
C5    -14.9   51.7    216.1
C6    115.8   -126.3  49.2
H7    -202.5  -170.7  -60.9
H8    -174.6  250.4   -444.9
C9    -65.3   -107.2  -210.6
H10   203.8   37.1    432.3
O11   17.4    -142.7  -289.9
C12   -20.8   -104.5  32.0
H13   -66.7   121.4   280.7
C14   -193.2  189.9   -357.6
H15   -63.5   -278.0  -87.8
C16   185.8   -59.6   148.8
H17   167.5   -195.2  -16.4
H18   -191.2  4.2     103.3
H19   148.1   192.7   372.2
O20   -142.8  3.6     -225.7
C21   -119.9  81.4    -337.4
H22   298.9   123.4   312.1
H23   -40.8   46.1    -401.8
C24   121.5   30.3    234.0
H25   292.0   -77.5   160.6

Bonds of each atom but hydrogen, with their lengths:
C2: H7 108.8, C9 150.6, C12 151.0, H15 108.6
C3: H10 109.0, H19 108.8, H22 108.9, C24 150.3
C4: C5 139.1, C12 139.1, H18 108.2
C5: C4 139.1, H13 108.2, C24 139.2
C6: C12 139.4, C16 138.8, H17 108.3
C9: C2 150.6, O11 120.0, O20 136.1
O11: C9 120.0
C12: C2 151.0, C4 139.1, C6 139.4
C14: H1 107.9, H8 107.8, C21 132.5
C16: C6 138.8, C24 139.6, H25 108.3
O20: C9 136.1, C21 138.0
C21: C14 132.5, O20 138.0, H23 107.9
C24: C3 150.3, C5 139.2, C16 139.6

Double bonds: C9=O11, C14=C21
Aromatic bonds: C4:C5, C4:C12, C5:C24, C6:C12, C6:C16, C16:C24

SMILES: C=COC(=O)Cc1ccc(C)cc1

Atoms in the order of the SMILES: C14, C21, O20, C9, O11, C2, C12, C4, C5, C24, C3, C16, C6

atom  x (pm)  y (pm)  z (pm)
H1    -123.2  222.5   120.4
N2    -138.9  0.3     -105.2
H3    -56.4   -127.0  40.7
H4    -43.3   54.0    273.6
H5    -265.8  35.4    178.2
F6    280.8   -16.5   -146.4
H7    84.9    126.4   -62.0
H8    103.0   -74.4   -213.9
F9    171.9   -188.5  -66.5
Si10  -127.4  79.5    155.3
O11   -228.0  -80.8   -117.0
H12   150.3   28.5    69.7
C13   -52.9   -21.4   12.6
C14   88.3    26.0    -19.9
C15   156.6   -64.0   -119.5

Bonds of each atom but hydrogen, with their lengths:
N2: O11 121.1, C13 147.5
F6: C15 135.7
F9: C15 136.2
Si10: H1 147.3, H4 147.4, H5 147.1, C13 190.0
O11: N2 121.1
C13: N2 147.5, H3 109.3, Si10 190.0, C14 152.4
C14: H7 108.9, H12 109.0, C13 152.4, C15 150.6
C15: F6 135.7, H8 109.1, F9 136.2, C14 150.6

Double bond: N2=O11

C13 [C@H]: H3, Si10, C14 anticlockwise seen from N2

SMILES: O=N[C@H]([SiH3])CC(F)F

Atoms in the order of the SMILES: O11, N2, C13, Si10, C14, C15, F9, F6

atom  x (pm)  y (pm)  z (pm)
H1    -188.6  116.5   18.9
F2    198.0   -209.4  -48.3
C3    120.2   114.1   -88.6
H4    -38.6   26.2    365.3
H5    273.8   -82.2   -181.3
C6    83.5    -12.8   -106.7
C7    176.7   -119.9  -149.6
H8    87.7    -56.1   175.0
H9    220.8   151.4   -103.1
C10   -116.4  107.8   -62.1
H11   -1.9    292.7   -96.0
C12   -83.9   -120.8  52.3
F13   123.4   -191.5  -252.5
C14   -62.2   -36.4   -74.7
C15   -88.7   -16.0   279.4
H16   20.0    224.8   64.5
H17   -43.6   -220.8  35.2
H18   -191.3  -131.1  68.5
C19   6.0     199.1   -40.8
H20   -110.7  -89.0   -157.2
H21   -166.7  135.8   -154.6
H22   -196.9  -20.6   282.3
C23   -20.6   -61.8   174.3

Bonds of each atom but hydrogen, with their lengths:
F2: C7 136.8
C3: C6 133.3, H9 108.3, C19 150.2
C6: C3 133.3, C7 148.3, C14 151.0
C7: F2 136.8, H5 108.9, C6 148.3, F13 136.2
C10: H1 108.9, C14 154.6, C19 154.2, H21 109.0
C12: C14 154.0, H17 109.2, H18 109.1, C23 149.6
F13: C7 136.2
C14: C6 151.0, C10 154.6, C12 154.0, H20 109.2
C15: H4 108.0, H22 108.3, C23 133.3
C19: C3 150.2, C10 154.2, H11 109.0, H16 109.3
C23: H8 108.5, C12 149.6, C15 133.3

Double bonds: C3=C6, C15=C23

SMILES: C=CC[C@H]1CCC=C1C(F)F

Atoms in the order of the SMILES: C15, C23, C12, C14, C10, C19, C3, C6, C7, F13, F2

atom  x (pm)  y (pm)  z (pm)
H1    28.3    265.9   129.0
C2    -17.2   167.7   117.8
C3    45.4    -54.0   152.4
O4    -184.4  197.4   -46.6
O5    95.3    -123.0  -145.1
H6    119.5   -239.6  221.5
O7    -69.7   -84.7   133.9
H8    -135.2  -202.4  -211.3
H9    122.2   119.1   -108.2
H10   232.4   -102.5  244.3
C11   -73.1   156.9   -23.1
C12   -138.4  -97.1   -185.8
H13   205.0   -170.1  83.1
O14   87.2    74.6    145.4
C15   17.4    101.3   -131.2
H16   -10.6   151.7   -223.7
H17   -180.8  -38.8   -267.4
C18   158.4   -147.7  179.0
H19   -202.3  -82.2   -98.6
H20   -99.4   156.7   188.1
C21   -0.2    -49.0   -153.1

Bonds of each atom but hydrogen, with their lengths:
C2: H1 108.8, C11 152.0, O14 142.6, H20 108.7
C3: O7 120.6, O14 135.4, C18 149.2
O4: C11 120.7
O5: C21 121.1
O7: C3 120.6
C11: C2 152.0, O4 120.7, C15 151.5
C12: H8 108.4, H17 108.9, H19 109.1, C21 149.9
O14: C2 142.6, C3 135.4
C15: H9 108.8, C11 151.5, H16 109.0, C21 152.9
C18: C3 149.2, H6 108.5, H10 108.6, H13 109.0
C21: O5 121.1, C12 149.9, C15 152.9

Double bonds: C3=O7, O4=C11, O5=C21

SMILES: CC(=O)CC(=O)COC(C)=O

Atoms in the order of the SMILES: C12, C21, O5, C15, C11, O4, C2, O14, C3, C18, O7

atom  x (pm)  y (pm)  z (pm)
C1    -86.9   -86.3   -22.1
O2    27.0    -160.6  -71.3
H3    -11.0   214.1   238.7
C4    -80.6   48.5    -90.3
H5    38.8    224.9   -109.4
O6    134.6   -348.0  -54.5
O7    -45.7   -321.8  64.3
H8    -94.4   35.2    -197.7
H9    168.4   206.3   93.7
N10   38.7    -287.8  -15.0
H11   -165.5  105.7   -53.3
C12   80.9    141.8   82.3
O13   -32.5   198.8   146.6
H14   105.2   44.7    126.7
C15   48.4    126.1   -64.6
H16   132.4   76.2    -113.0
H17   -177.9  -140.1  -47.3
H18   -79.8   -77.7   86.0

Bonds of each atom but hydrogen, with their lengths:
C1: O2 144.6, C4 151.2, H17 108.7, H18 108.7
O2: C1 144.6, N10 139.6
C4: C1 151.2, H8 109.1, H11 108.9, C15 152.7
O6: N10 119.9
O7: N10 120.7
N10: O2 139.6, O6 119.9, O7 120.7
C12: H9 109.3, O13 142.3, H14 109.5, C15 151.3
O13: H3 95.8, C12 142.3
C15: C4 152.7, H5 108.9, C12 151.3, H16 109.0

Double bond: O7=N10

SMILES: O=[N+]([O-])OCCCCO

Atoms in the order of the SMILES: O7, N10, O6, O2, C1, C4, C15, C12, O13

atom  x (pm)  y (pm)  z (pm)
C1    -78.6   -125.4  -72.1
H2    136.5   11.2    122.9
H3    -162.6  -61.0   -51.3
C4    -5.7    232.1   114.0
C5    111.2   282.3   153.7
C6    46.1    -92.3   -39.2
C7    85.7    33.9    28.6
H8    126.3   -161.3  -62.8
C9    -104.3  -254.1  -139.6
H10   111.6   379.1   201.2
H11   -98.7   285.1   127.9
O12   -28.4   113.2   53.1
H13   -244.0  -356.3  -208.8
H14   156.7   89.0    -34.2
H15   205.5   231.6   141.2
O16   -235.8  -270.6  -165.2
O17   -21.6   -336.6  -169.4

Bonds of each atom but hydrogen, with their lengths:
C1: H3 107.9, C6 133.1, C9 147.6
C4: C5 133.3, H11 107.9, O12 135.5
C5: C4 133.3, H10 107.8, H15 107.8
C6: C1 133.1, C7 148.6, H8 108.4
C7: H2 109.5, C6 148.6, O12 141.1, H14 109.6
C9: C1 147.6, O16 135.0, O17 120.6
O12: C4 135.5, C7 141.1
O16: C9 135.0, H13 96.5
O17: C9 120.6

Double bonds: C1=C6, C4=C5, C9=O17

C6=C1 E: C7 and C9 on opposite sides

SMILES: C=COC/C=C/C(=O)O

Atoms in the order of the SMILES: C5, C4, O12, C7, C6, C1, C9, O17, O16